## Heats of reaction (computed, isolated molecules, 298.15 K, ±3 kJ/mol)

reaction,type,heat of reaction (kJ/mol),ΔG (kJ/mol),log10 K
C1NC2CCSC2CO1 + ClCl ⇌ ClC1CSC2COCNC12 + Cl,chlorination of a saturated carbon,-121,-119,20.8
C1NC2CCSC2CO1 + ClCl ⇌ ClC1CC2NCOCC2S1 + Cl,chlorination of a saturated carbon,-123,-120,21.1